Reaction thermochemistry (computed, isolated molecules, 298.15 K, machine-learned potential, ±3 kJ/mol)

reaction: type | reaction enthalpy (kJ/mol) | ΔG (kJ/mol)
O=C(O)C1CCCC1=O + methylamine, CN = CN=C1CCCC1C(=O)O + water, O: imine formation with methylamine | -17 | -13
O=C(O)C1CCCC1=O + methanol, CO = COC1(O)CCCC1C(=O)O: addition of methanol to the carbonyl group | -42 | 11
O=C(O)C1CCCC1=O + chlorine, ClCl = O=C(O)C1CCC(Cl)C1=O + hydrogen chloride, Cl: chlorination of a saturated carbon | -108 | -105
O=C(O)C1CCCC1=O + methanol, CO = COC(=O)C1CCCC1=O + water, O: esterification with methanol | -19 | -17